Effects of one substituent, computed (gas phase, 298.15 K, from a machine-learned potential, ±0.5 kcal/mol):

**Addition of hydrogen cyanide to the carbonyl group with C#N**

substituent: molecule; product; reaction enthalpy (kcal/mol)
- H: CN(C)C(=O)C=O; CN(C)C(=O)C(O)C#N; -18.6
- chloromethyl: CN(C)C(=O)C(=O)CCl; CN(C)C(=O)C(O)(C#N)CCl; -13.7
- ethyl: CCC(=O)C(=O)N(C)C; CCC(O)(C#N)C(=O)N(C)C; -13.6
- benzyl: CN(C)C(=O)C(=O)Cc1ccccc1; CN(C)C(=O)C(O)(C#N)Cc1ccccc1; -13.0
- 4-(trifluoromethyl)phenyl: CN(C)C(=O)C(=O)c1ccc(C(F)(F)F)cc1; CN(C)C(=O)C(O)(C#N)c1ccc(C(F)(F)F)cc1; -12.1
- 4-methoxyphenyl: COc1ccc(C(=O)C(=O)N(C)C)cc1; COc1ccc(C(O)(C#N)C(=O)N(C)C)cc1; -11.0

**Bond dissociation enthalpy**

substituent: molecule; product; bond dissociation enthalpy (kcal/mol)
- dimethylamino: CN(C)CCCCCC1CC1; CN(C)CC[CH]CCC1CC1 + [H]; 98.7
- methylsulfonyl: CS(=O)(=O)CCCCCC1CC1; CS(=O)(=O)CC[CH]CCC1CC1 + [H]; 98.8
- acetyl: CC(=O)CCCCCC1CC1; CC(=O)CC[CH]CCC1CC1 + [H]; 98.8
- hydroxy: OCCCCCC1CC1; OCC[CH]CCC1CC1 + [H]; 98.8
- H: CCCCCC1CC1; CC[CH]CCC1CC1 + [H]; 98.9
- carboxy: O=C(O)CCCCCC1CC1; O=C(O)CC[CH]CCC1CC1 + [H]; 98.9
- tert-butyl: CC(C)(C)CCCCCC1CC1; CC(C)(C)CC[CH]CCC1CC1 + [H]; 98.9
- bromo: BrCCCCCC1CC1; BrCC[CH]CCC1CC1 + [H]; 99.0
- methoxycarbonyl: COC(=O)CCCCCC1CC1; COC(=O)CC[CH]CCC1CC1 + [H]; 99.1
- fluoro: FCCCCCC1CC1; FCC[CH]CCC1CC1 + [H]; 99.2
- nitro: O=[N+]([O-])CCCCCC1CC1; O=[N+]([O-])CC[CH]CCC1CC1 + [H]; 99.2
- ethynyl: C#CCCCCCC1CC1; C#CCC[CH]CCC1CC1 + [H]; 99.4

- 4-cyanophenyl: C=CC(OC#N)c1ccc(C#N)cc1; C=C[CH]c1ccc(C#N)cc1 + N#C[O]; 43.2
- 4-(trifluoromethyl)phenyl: C=CC(OC#N)c1ccc(C(F)(F)F)cc1; C=C[CH]c1ccc(C(F)(F)F)cc1 + N#C[O]; 44.0
- isopropenyl: C=CC(OC#N)C(=C)C; C=C[CH]C(=C)C + N#C[O]; 44.2
- 2-thienyl: C=CC(OC#N)c1cccs1; C=C[CH]c1cccs1 + N#C[O]; 44.6
- 4-methoxyphenyl: C=CC(OC#N)c1ccc(OC)cc1; C=C[CH]c1ccc(OC)cc1 + N#C[O]; 45.9
- bromo: C=CC(Br)OC#N; C=C[CH]Br + N#C[O]; 48.7
- acetamido: C=CC(NC(C)=O)OC#N; C=C[CH]NC(C)=O + N#C[O]; 50.3
- acetoxy: C=CC(OC#N)OC(C)=O; C=C[CH]OC(C)=O + N#C[O]; 53.0
- phenoxy: C=CC(OC#N)Oc1ccccc1; C=C[CH]Oc1ccccc1 + N#C[O]; 53.5
- 2-oxopropyl: C=CC(CC(C)=O)OC#N; C=C[CH]CC(C)=O + N#C[O]; 53.6
- methyl: C=CC(C)OC#N; C=C[CH]C + N#C[O]; 54.0
- benzyl: C=CC(Cc1ccccc1)OC#N; C=C[CH]Cc1ccccc1 + N#C[O]; 54.6